# Calculated tautomeric equilibria (isolated molecules, 298.15 K, from a machine-learned potential, ±1.7 kJ/mol)

tautomer A: tautomer B, ΔH (A to B) (kJ/mol), ΔG (A to B) (kJ/mol)
NCNC(O)C=O: NCNC(=O)CO, -79.3, -81.2
NCN=C(O)CO: NCNC(=O)CO, -46.4, -50.7
NCNC(O)=CO: NCNC(=O)CO, -112.1, -115.4
NCNC(=O)C=[N+]([O-])O: NCNC(=O)C[N+](=O)[O-], -30.6, -31.8
NCNC(O)=C[N+](=O)[O-]: NCNC(=O)C[N+](=O)[O-], -36.9, -40.2
NCN=C(O)C=[N+]([O-])O: NCNC(=O)C[N+](=O)[O-], -70.6, -77.3
NCN=C(O)C[N+](=O)[O-]: NCNC(=O)C[N+](=O)[O-], -50.4, -52.1
OB(O)C=C(O)NCS: O=C(CB(O)O)NCS, -74.3, -74.8
OB(O)CC(O)=NCS: O=C(CB(O)O)NCS, -58.1, -58.8